Tautomers (computed, gas phase, 298.15 K, from a machine-learned potential, ±0.4 kcal/mol):

| tautomer A | tautomer B | ΔH (A to B) (kcal/mol) | ΔG (A to B) (kcal/mol) | B at equilibrium (%) |
| --- | --- | --- | --- | --- |
| CC(C)(C)C1CC=C(O)N1 | CC(C)(C)C1CCC(=O)N1 | -26.3 | -26.1 | >99 |
| CC(C)(C)C1CCC(O)=N1 | CC(C)(C)C1CCC(=O)N1 | -11.0 | -10.9 | >99 |
| CNC(O)=C(N)CC#N | CNC(=O)C(N)CC#N | -25.2 | -25.5 | >99 |
| CN=C(O)C(N)CC#N | CNC(=O)C(N)CC#N | -13.2 | -13.6 | >99 |
| CNC(O)C(=N)CC#N | CNC(=O)C(N)CC#N | -25.2 | -26.2 | >99 |
| CNC(O)C(N)=CC#N | CNC(=O)C(N)CC#N | -20.5 | -21.4 | >99 |
| CSC1C=C(O)N(N(C)C)CC1 | CSC1CCN(N(C)C)C(=O)C1 | -18.0 | -18.8 | >99 |
| C=NC(O)=CCO | C=NC(=O)CCO | -12.6 | -12.7 | >99 |
| OC(O)=C(O)OCBr | O=C(OCBr)C(O)O | -25.3 | -24.7 | >99 |
| O=C(O)C(O)OCBr | O=C(OCBr)C(O)O | 3.8 | 3.3 | <1 |
| N=C(O)c1nn[nH]n1 | NC(=O)c1nn[nH]n1 | -12.1 | -12.5 | >99 |
| NC(O)=C1N=NN=N1 | NC(=O)c1nn[nH]n1 | -18.3 | -18.8 | >99 |
| N=C(O)c1nnn[nH]1 | NC(=O)c1nn[nH]n1 | -10.5 | -11.0 | >99 |